**Calculated electron affinities of radicals (gas phase, 298.15 K, from a machine-learned potential, ±0.5 kcal/mol)**

radical: anion | electron affinity (kcal/mol)
CN(C[S])C(=O)CCN: CN(C[S-])C(=O)CCN | 60.9
CN(CS)C(=O)[CH]CN: CN(CS)C(=O)[CH-]CN | 45.9
CN(CS)C(=O)CC[NH]: CN(CS)C(=O)CC[NH-] | 31.1